Reaction energies (computed, isolated molecules, 298.15 K, ±2 to 5 kJ/mol)

reaction	ΔH (kJ/mol)	Gibbs energy of reaction (kJ/mol)
C=CC(OC(=O)CC(C)C)SC + hydrogen ([H][H]) → CCC(OC(=O)CC(C)C)SC	-130	-94
CC(C)C1CC(C#N)OC1=O + chlorine (ClCl) → CC(CCl)C1CC(C#N)OC1=O + hydrogen chloride (Cl)	-118	-114
C1CC2OCCC2O1 + chlorine (ClCl) → ClC1COC2CCOC12 + hydrogen chloride (Cl)	-115	-115
C=CSC(C=C)C(=O)OC + hydrogen bromide (Br) → C=CSC(C(=O)OC)C(C)Br	-86	-39
CC(=O)N(C)c1noc(N(C)C)n1 + methane (C) → ethane (CC) + CN(C)c1nc(N(C)C=O)no1	20	15
O=CCOCc1cccs1 + hydrogen peroxide (OO) → O=C(O)COCc1cccs1 + water (O)	-370	-365
COCC=CC=Cc1ccc(OC)cc1 + methane (C) → C=Cc1ccc(OC)cc1 + CC=CCOC	40	28
c1ccc2sccc2c1 + chlorine (ClCl) → Clc1ccc2ccsc2c1 + hydrogen chloride (Cl)	-122	-120
O=C(OCCl)c1cccc(C2CC2)c1 + methane (C) → Cc1cccc(C2CC2)c1 + O=COCCl	48	33
CS(=O)CB(O)O + chlorine (ClCl) → O=S(CCl)CB(O)O + hydrogen chloride (Cl)	-96	-95
CS(=O)(=O)c1c(Br)cccc1-c1ccccc1 + chlorine (ClCl) → CS(=O)(=O)c1c(Br)cccc1-c1ccccc1Cl + hydrogen chloride (Cl)	-130	-126
O=C(Nc1nnc(OCNO)[nH]1)NC1CCC2CCCC2C1 + chlorine (ClCl) → O=C(Nc1nnc(OCNO)[nH]1)NC1CCC2CCCC2(Cl)C1 + hydrogen chloride (Cl)	-141	-136